Electron affinities of radicals (calculated, isolated molecules, 298.15 K, machine-learned potential, ±0.5 kcal/mol)

| radical | anion | electron affinity (kcal/mol) |
| --- | --- | --- |
| CN(C)[C](N)C(=O)NCCN | CN(C)[C-](N)C(=O)NCCN | 23.3 |
| CN(C)C(N)C(=O)NCC[NH] | CN(C)C(N)C(=O)NCC[NH-] | 28.0 |
| FC(F)(F)OC12CC[N]CC1NC2 | FC(F)(F)OC12CC[N-]CC1NC2 | 30.4 |
| CN(C)C([NH])C(=O)NCCN | CN(C)C([NH-])C(=O)NCCN | 41.3 |
| C=CC1(C)S[C]1C#N | C=CC1(C)S[C-]1C#N | 47.2 |
| C=CC1CC1C[O] | C=CC1CC1C[O-] | 47.9 |
| CON1C[C](C=O)CC1=O | CON1C[C-](C=O)CC1=O | 50.5 |
| C[N]c1ncccc1Cl | C[N-]c1ncccc1Cl | 51.0 |
| C[CH]C(=O)OC(=O)CP(C)C | C[CH-]C(=O)OC(=O)CP(C)C | 53.7 |
| CON1CC(C=O)[CH]C1=O | CON1CC(C=O)[CH-]C1=O | 54.6 |
| CCC(=O)OC(=O)[CH]P(C)C | CCC(=O)OC(=O)[CH-]P(C)C | 58.9 |
| CN(C)C(N)C(=O)[N]CCN | CN(C)C(N)C(=O)[N-]CCN | 67.0 |
| [O]B(O)c1scc2c1N(CNc1cnsn1)CCC2 | [O-]B(O)c1scc2c1N(CNc1cnsn1)CCC2 | 74.2 |
| O=C(O)c1cc([S])ccn1 | O=C(O)c1cc([S-])ccn1 | 77.9 |
| [O]C(=O)c1cc(S)ccn1 | O=C([O-])c1cc(S)ccn1 | 85.0 |